**Computed bonds broken and formed (isolated molecules, 298.15 K, bond dissociation enthalpies in kJ/mol, ±2 kJ/mol)**

CC(C)N1C=CCC1 + Br (hydrogen bromide) → BrN1C=CCC1 + CCC (propane); broken N-C in CC(C)N1C=CCC1 269.8, Br-H in Br (hydrogen bromide) 364.7; formed N-Br in BrN1C=CCC1 130.8, C-H in CCC (propane) 411.8; ΔH 634.5 - 542.6 = 91.9 kJ/mol

Nc1ccccc1Br + [H][H] (hydrogen) → N (ammonia) + Brc1ccccc1 (bromobenzene); broken N-C in Nc1ccccc1Br 446.3, H-H in [H][H] (hydrogen) 435.4; formed N-H in N (ammonia) 448.6, C-H in Brc1ccccc1 (bromobenzene) 477.1; ΔH 881.7 - 925.7 = -44.0 kJ/mol